Deprotonation enthalpies (calculated, isolated molecules, 298.15 K, machine-learned potential, ±2 kJ/mol)

CS(=O)(=O)COCCl:

| ion formed | atom | deprotonation enthalpy (kJ/mol) |
| --- | --- | --- |
| [CH2-]S(=O)(=O)COCCl | C | 1497 |
| CS(=O)(=O)[CH-]OCCl | C | 1506 |

CS(=O)(=O)COCS:

| ion formed | atom | deprotonation enthalpy (kJ/mol) |
| --- | --- | --- |
| CS(=O)(=O)COC[S-] | S | 1403 |
| [CH2-]S(=O)(=O)COCS | C | 1500 |
| CS(=O)(=O)[CH-]OCS | C | 1517 |

CS(=O)(=O)COC[N+](=O)[O-]:

| ion formed | atom | deprotonation enthalpy (kJ/mol) |
| --- | --- | --- |
| CS(=O)(=O)CO[CH-][N+](=O)[O-] | C | 1422 |
| [CH2-]S(=O)(=O)COC[N+](=O)[O-] | C | 1469 |
| CS(=O)(=O)[CH-]OC[N+](=O)[O-] | C | 1476 |

CS(=O)(=O)COCc1ccc(C#N)cc1:

| ion formed | atom | deprotonation enthalpy (kJ/mol) |
| --- | --- | --- |
| [CH2-]S(=O)(=O)COCc1ccc(C#N)cc1 | C | 1491 |
| CS(=O)(=O)[CH-]OCc1ccc(C#N)cc1 | C | 1511 |